Deprotonation enthalpies (computed, gas phase, 298.15 K, machine-learned potential, ±3 kJ/mol)

CN(C=Cc1ccc(C#N)cc1)CCC(=O)O

ion formed: atom | deprotonation enthalpy (kJ/mol)
CN(C=Cc1ccc(C#N)cc1)CCC(=O)[O-]: O | 1385.1
CN(C=Cc1ccc(C#N)cc1)C[CH-]C(=O)O: C | 1453.6

CN(C=Cc1ccc(F)cc1)CO

CN(C=Cc1ccc(F)cc1)C[O-]: O | 1488.4

CN(C=Cc1ccc(F)cc1)C[N+](=O)[O-]

CN(C=Cc1ccc(F)cc1)[CH-][N+](=O)[O-]: C | 1451.0

CN(C=Cc1ccc(N)cc1)CB(O)O

CN(C=Cc1ccc(N)cc1)CB([O-])O: O | 1494.4
CN(C=Cc1ccc([NH-])cc1)CB(O)O: N | 1511.0